**Enthalpies of homolysis (calculated, isolated molecules, 298.15 K, from a machine-learned potential, ±0.02 eV)**

NS(=O)(=O)CO

bond: radicals formed | enthalpy of homolysis (eV)
- C-S: N[S](=O)=O + [CH2]O | 3.086
- N-S: [NH2] (amino radical) + O=[S](=O)CO | 3.354
- C-H: NS(=O)(=O)[CH]O + [H] (hydrogen atom) | 4.086
- C-O: [CH2]S(N)(=O)=O + [OH] (hydroxyl radical) | 4.163
- N-H: [NH]S(=O)(=O)CO + [H] (hydrogen atom) | 4.655
- O-H: NS(=O)(=O)C[O] + [H] (hydrogen atom) | 4.715

NS(=O)(=O)CS

- C-S: N[S](=O)=O + [CH2]S | 2.936
- C-S: [CH2]S(N)(=O)=O + [SH] (sulfanyl radical) | 3.307
- N-S: [NH2] (amino radical) + O=[S](=O)CS | 3.411
- S-H: NS(=O)(=O)C[S] + [H] (hydrogen atom) | 3.842
- C-H: NS(=O)(=O)[CH]S + [H] (hydrogen atom) | 4.034
- N-H: [NH]S(=O)(=O)CS + [H] (hydrogen atom) | 4.651

NS(=O)(=O)C[SiH3]

- C-S: N[S](=O)=O + [CH2][SiH3] | 3.175
- N-S: [NH2] (amino radical) + O=[S](=O)C[SiH3] | 3.362
- C-Si: [CH2]S(N)(=O)=O + [SiH3] | 3.884
- Si-H: NS(=O)(=O)C[SiH2] + [H] (hydrogen atom) | 4.015
- C-H: NS(=O)(=O)[CH][SiH3] + [H] (hydrogen atom) | 4.326
- N-H: [NH]S(=O)(=O)C[SiH3] + [H] (hydrogen atom) | 4.592

C#CCNS(=O)(=O)CC

- N-S: C#CC[NH] + CC[S](=O)=O | 3.253
- C-S: C#CCN[S](=O)=O + [CH2]C (ethyl radical) | 3.261
- C-N: C#C[CH2] + CCS([NH])(=O)=O | 3.262
- C-H: C#C[CH]NS(=O)(=O)CC + [H] (hydrogen atom) | 3.655
- C-C: C#CCNS([CH2])(=O)=O + [CH3] (methyl radical) | 4.037
- C-H: C#CCNS(=O)(=O)[CH]C + [H] (hydrogen atom) | 4.326
- C-H: C#CCNS(=O)(=O)C[CH2] + [H] (hydrogen atom) | 4.388
- N-H: C#CC[N]S(=O)(=O)CC + [H] (hydrogen atom) | 4.405
- C-C: [C]#C + [CH2]NS(=O)(=O)CC | 5.132
- C-H: [C]#CCNS(=O)(=O)CC + [H] (hydrogen atom) | 5.791

C#CCNS(=O)(=O)CF

- C-S: C#CCN[S](=O)=O + [CH2]F | 3.069
- N-S: C#CC[NH] + O=[S](=O)CF | 3.316
- C-N: C#C[CH2] + [NH]S(=O)(=O)CF | 3.416
- C-H: C#C[CH]NS(=O)(=O)CF + [H] (hydrogen atom) | 3.680
- C-H: C#CCNS(=O)(=O)[CH]F + [H] (hydrogen atom) | 4.362
- N-H: C#CC[N]S(=O)(=O)CF + [H] (hydrogen atom) | 4.515
- C-F: C#CCNS([CH2])(=O)=O + [F] (fluorine atom) | 4.726
- C-C: [C]#C + [CH2]NS(=O)(=O)CF | 5.133
- C-H: [C]#CCNS(=O)(=O)CF + [H] (hydrogen atom) | 5.801

C#CCNS(=O)(=O)CS

- C-S: C#CCN[S](=O)=O + [CH2]S | 2.981
- N-S: C#CC[NH] + O=[S](=O)CS | 3.332
- C-S: C#CCNS([CH2])(=O)=O + [SH] (sulfanyl radical) | 3.349
- C-N: C#C[CH2] + [NH]S(=O)(=O)CS | 3.377
- C-H: C#C[CH]NS(=O)(=O)CS + [H] (hydrogen atom) | 3.685
- S-H: C#CCNS(=O)(=O)C[S] + [H] (hydrogen atom) | 3.841
- C-H: C#CCNS(=O)(=O)[CH]S + [H] (hydrogen atom) | 4.050
- N-H: C#CC[N]S(=O)(=O)CS + [H] (hydrogen atom) | 4.522
- C-C: [C]#C + [CH2]NS(=O)(=O)CS | 5.149
- C-H: [C]#CCNS(=O)(=O)CS + [H] (hydrogen atom) | 5.798